Reaction enthalpies from bond strengths (computed, isolated molecules, 298.15 K, bond dissociation enthalpies in kcal/mol, ±0.6 kcal/mol):

COP(=O)(O)OCC(C)(C)C + chloromethane (CCl) → ethane (CC) + COP(=O)(O)OCC(C)(C)Cl
Broken: C-C in COP(=O)(O)OCC(C)(C)C 88.5, C-Cl in chloromethane (CCl) 83.6
Formed: C-C in ethane (CC) 90.0, C-Cl in COP(=O)(O)OCC(C)(C)Cl 84.9
ΔH = 172.1 - 174.9 = -2.8 kcal/mol

CCC(S)NC(=O)c1ccccc1 + chloromethane (CCl) → methane (C) + CCC(S)NC(=O)c1ccc(Cl)cc1
Broken: H-C in CCC(S)NC(=O)c1ccccc1 113.0, C-Cl in chloromethane (CCl) 83.6
Formed: H-C in methane (C) 104.7, C-Cl in CCC(S)NC(=O)c1ccc(Cl)cc1 97.0
ΔH = 196.6 - 201.7 = -5.1 kcal/mol